**Reaction thermochemistry (computed, gas phase, 298.15 K, ±0.7 kcal/mol)**

reaction: type; ΔH (kcal/mol); ΔG (kcal/mol)
- CN(CC#N)C(=O)CC(F)(F)F + chlorine, ClCl → N#CCN(CCl)C(=O)CC(F)(F)F + hydrogen chloride, Cl: chlorination of a saturated carbon; -29.5; -28.3
- CN(CC#N)C(=O)CC(F)(F)F + methane, C → CC(=O)N(C)CC#N + CC(F)(F)F: exchange of groups with methane; -3.7; -5.4
- CSc1ccc(C)cc1 + nitric acid, O[N+](=O)[O-] → CSc1ccc(C)cc1[N+](=O)[O-] + water, O: nitration of the aromatic ring with nitric acid; -26.6; -24.9
- CSc1ccc(C)cc1 + chlorine, ClCl → Cc1ccc(SCCl)cc1 + hydrogen chloride, Cl: chlorination of a saturated carbon; -27.7; -26.8
- CC(C)C(O)(C#N)Cc1ccc(C#N)cc1 + chlorine, ClCl → CC(CCl)C(O)(C#N)Cc1ccc(C#N)cc1 + hydrogen chloride, Cl: chlorination of a saturated carbon; -27.4; -26.7
- CC(C)C(O)(C#N)Cc1ccc(C#N)cc1 → CC(C)C(C#N)=Cc1ccc(C#N)cc1 + water, O: loss of water; 7.3; -4.2
- O=CCNC(=O)OCC1CC1 + hydrogen, [H][H] → O=C(NCCO)OCC1CC1: hydrogenation of the C=O bond; -18.1; -9.2
- O=CCNC(=O)OCC1CC1 + chlorine, ClCl → O=CCNC(=O)OCC1(Cl)CC1 + hydrogen chloride, Cl: chlorination of a saturated carbon; -29.4; -28.4